**Geometry (calculated, isolated molecules, Å, at the energy minimum)**

31
C13H13F3O2
C 1.341 5.066 -0.741
H 0.409 5.096 -0.176
H 2.337 3.674 0.574
H 3.085 1.366 -0.369
O -0.609 0.468 -1.499
O 1.059 2.618 -2.291
F -2.279 -4.758 3.157
H -3.393 -3.289 -0.310
H 3.027 3.753 -1.041
C 1.473 0.053 -0.458
F -3.897 -4.600 1.742
C -1.812 -1.858 -0.545
C 1.283 2.547 -0.892
H 0.887 -1.595 1.497
C 2.086 3.767 -0.485
C -2.455 -2.917 0.074
C -0.040 -1.971 1.089
C -0.599 -1.382 -0.045
H 0.415 1.924 -2.478
C 2.019 1.274 -0.549
H -2.238 -1.382 -1.416
C -0.687 -3.025 1.721
C -2.567 -4.669 1.855
H 1.941 5.925 -0.445
H 0.322 2.555 -0.366
F -2.187 -5.824 1.290
H 2.095 -0.790 -0.190
C 0.044 -0.220 -0.727
H -0.265 -3.473 2.608
C -1.890 -3.496 1.209
H 1.097 5.163 -1.796

Structure: CC[C@@H](O)/C=C\C(=O)c1ccc(C(F)(F)F)cc1

32
C13H16O3
H 3.449 0.878 -0.858
H 0.835 2.055 -1.750
H -3.505 -2.413 1.241
H -2.137 -1.505 -0.598
C 0.274 -0.431 -0.504
C -0.000 -0.950 1.957
C -0.759 -1.443 3.002
C 2.114 3.800 -3.414
H 0.972 -0.529 2.170
C -2.025 -1.978 2.754
C -2.529 -2.006 1.452
C 1.794 1.662 -2.108
H 3.651 2.405 -2.823
H 2.246 -0.717 0.424
H 1.194 4.231 -3.017
C 1.715 -0.141 -0.322
C -1.760 -1.498 0.415
O -0.278 -0.252 -1.584
C 2.721 2.819 -2.425
C -0.491 -0.972 0.646
H 2.969 3.327 -1.490
H -4.658 -2.245 3.214
H 1.873 3.298 -4.348
C -3.977 -2.992 3.624
O 1.588 0.930 -3.306
C 2.385 0.770 -1.043
H -4.329 -3.308 4.600
H -3.932 -3.852 2.956
H 0.882 0.306 -3.093
H 2.802 4.617 -3.628
H -0.396 -1.424 4.019
O -2.687 -2.443 3.837

Structure: CC[C@@H](O)/C=C\C(=O)c1ccc(OC)cc1

25
C10H12O3
C -0.009 0.429 1.352
C 2.205 -2.589 -1.968
H 0.952 2.475 2.438
H 0.333 0.773 -0.701
C 1.097 -1.212 -0.096
H -2.701 -0.059 0.834
C 1.875 -1.090 -3.575
C -0.678 1.727 1.671
H -4.038 0.858 1.521
H 2.488 -3.460 -1.405
H 2.890 -2.946 -4.079
C 0.440 0.098 0.138
O 1.353 -0.574 -2.439
H 1.791 -0.475 -4.452
C -3.024 0.937 1.135
H -0.707 2.348 0.768
C -2.094 1.530 2.183
H -3.055 1.561 0.241
H -2.052 0.892 3.067
H 0.119 -0.272 2.172
C 2.410 -2.319 -3.349
O 0.034 2.401 2.706
C 1.560 -1.503 -1.457
O 1.267 -2.035 0.787
H -2.458 2.505 2.509

Structure: CC[C@@H](O)/C=C/C(=O)c1ccco1